**Bond dissociation enthalpies of N#Cc1csc(Cc2ccccc2)n1 (calculated, isolated molecules, 298.15 K, ±0.6 kcal/mol)**

bond	radicals formed	bond dissociation enthalpy (kcal/mol)
C-C	[C]#N + [c]1csc(Cc2ccccc2)n1	133.1
C-C	N#Cc1cs[c]n1 + [CH2]c1ccccc1	93.6
C-C	[CH2]c1nc(C#N)cs1 + [c]1ccccc1	91.0
C-H	N#Cc1[c]sc(Cc2ccccc2)n1 + [H]	119.6
C-H	N#Cc1csc([CH]c2ccccc2)n1 + [H]	80.2
C-H	N#Cc1csc(Cc2[c]cccc2)n1 + [H]	112.6
C-H	N#Cc1csc(Cc2c[c]ccc2)n1 + [H]	112.8
C-H	N#Cc1csc(Cc2cc[c]cc2)n1 + [H]	113.1